**Enthalpies of homolysis (computed, isolated molecules, 298.15 K, from a machine-learned potential, ±2 kJ/mol)**

**O=[N+]([O-])C1CCCCC1[N+](=O)[O-]**

| bond | radicals formed | enthalpy of homolysis (kJ/mol) |
| --- | --- | --- |
| C-N | O=[N+][O-] + O=[N+]([O-])C1[CH]CCCC1 | 253.3 |
| C-H | O=[N+]([O-])[C]1CCCCC1[N+](=O)[O-] + [H] (hydrogen atom) | 400.3 |
| C-H | O=[N+]([O-])C1C[CH]CCC1[N+](=O)[O-] + [H] (hydrogen atom) | 417.5 |
| C-H | O=[N+]([O-])C1[CH]CCCC1[N+](=O)[O-] + [H] (hydrogen atom) | 421.3 |

**C#CC1CC(=O)N(N)C1**

| bond | radicals formed | enthalpy of homolysis (kJ/mol) |
| --- | --- | --- |
| N-N | C#CC1C[N]C(=O)C1 + [NH2] (amino radical) | 317.9 |
| N-H | C#CC1CC(=O)N([NH])C1 + [H] (hydrogen atom) | 346.3 |
| C-H | C#C[C]1CC(=O)N(N)C1 + [H] (hydrogen atom) | 362.9 |
| C-H | C#CC1[CH]N(N)C(=O)C1 + [H] (hydrogen atom) | 395.7 |
| C-H | C#CC1[CH]C(=O)N(N)C1 + [H] (hydrogen atom) | 403.9 |
| C-C | [C]#C + NN1C[CH]CC1=O | 512.7 |
| C-H | [C]#CC1CC(=O)N(N)C1 + [H] (hydrogen atom) | 559.0 |

**CCc1ccc2ccc(F)nc2c1**

| bond | radicals formed | enthalpy of homolysis (kJ/mol) |
| --- | --- | --- |
| C-C | [CH3] (methyl radical) + [CH2]c1ccc2ccc(F)nc2c1 | 322.6 |
| C-H | C[CH]c1ccc2ccc(F)nc2c1 + [H] (hydrogen atom) | 361.9 |
| C-H | [CH2]Cc1ccc2ccc(F)nc2c1 + [H] (hydrogen atom) | 425.3 |
| C-C | [CH2]C (ethyl radical) + Fc1ccc2cc[c]cc2n1 | 430.5 |
| C-H | CCc1c[c]c2ccc(F)nc2c1 + [H] (hydrogen atom) | 472.3 |
| C-H | CCc1[c]cc2ccc(F)nc2c1 + [H] (hydrogen atom) | 472.8 |
| C-H | CCc1ccc2[c]cc(F)nc2c1 + [H] (hydrogen atom) | 473.7 |
| C-H | CCc1ccc2c[c]c(F)nc2c1 + [H] (hydrogen atom) | 481.4 |
| C-H | CCc1[c]c2nc(F)ccc2cc1 + [H] (hydrogen atom) | 481.5 |
| C-F | CCc1ccc2cc[c]nc2c1 + [F] (fluorine atom) | 527.3 |

**CCC(C)(C)P(C)C**

| bond | radicals formed | enthalpy of homolysis (kJ/mol) |
| --- | --- | --- |
| C-P | CC[C](C)C + C[P]C | 279.2 |
| C-P | CCC(C)(C)[P]C + [CH3] (methyl radical) | 305.6 |
| C-C | [CH2]C (ethyl radical) + C[C](C)P(C)C | 336.3 |
| C-C | CC[C](C)P(C)C + [CH3] (methyl radical) | 342.3 |
| C-C | [CH3] (methyl radical) + [CH2]C(C)(C)P(C)C | 357.8 |
| C-H | C[CH]C(C)(C)P(C)C + [H] (hydrogen atom) | 401.9 |
| C-H | [CH2]P(C)C(C)(C)CC + [H] (hydrogen atom) | 402.2 |
| C-H | [CH2]C(C)(CC)P(C)C + [H] (hydrogen atom) | 414.4 |
| C-H | [CH2]CC(C)(C)P(C)C + [H] (hydrogen atom) | 422.3 |

**CC(=O)OCNC(=O)C(C)N(C)C**

| bond | radicals formed | enthalpy of homolysis (kJ/mol) |
| --- | --- | --- |
| C-N | C[CH]C(=O)NCOC(C)=O + C[N]C | 309.9 |
| C-N | C[N]C(C)C(=O)NCOC(C)=O + [CH3] (methyl radical) | 326.3 |
| C-C | CC(=O)OCNC(=O)[CH]N(C)C + [CH3] (methyl radical) | 327.0 |
| C-C | CC(=O)OCN[C]=O + C[CH]N(C)C | 343.9 |
| C-O | CC([O])=O + [CH2]NC(=O)C(C)N(C)C | 358.4 |
| C-H | C[C](C(=O)NCOC(C)=O)N(C)C + [H] (hydrogen atom) | 364.3 |
| C-H | [CH2]N(C)C(C)C(=O)NCOC(C)=O + [H] (hydrogen atom) | 390.3 |
| C-C | [CH3] (methyl radical) + CC(C(=O)NCO[C]=O)N(C)C | 394.8 |
| C-H | [CH2]C(=O)OCNC(=O)C(C)N(C)C + [H] (hydrogen atom) | 411.9 |
| C-H | CC(=O)O[CH]NC(=O)C(C)N(C)C + [H] (hydrogen atom) | 412.7 |
| C-N | CC(=O)OC[NH] + CC([C]=O)N(C)C | 418.2 |
| C-O | C[C]=O (acetyl radical) + CC(C(=O)NC[O])N(C)C | 420.9 |
| C-H | [CH2]C(C(=O)NCOC(C)=O)N(C)C + [H] (hydrogen atom) | 425.6 |
| C-N | [CH2]OC(C)=O + CC(C([NH])=O)N(C)C | 427.9 |
| N-H | CC(=O)OC[N]C(=O)C(C)N(C)C + [H] (hydrogen atom) | 476.0 |

**COc1nccc(Cl)n1**

| bond | radicals formed | enthalpy of homolysis (kJ/mol) |
| --- | --- | --- |
| C-O | [CH3] (methyl radical) + [O]c1nccc(Cl)n1 | 338.9 |
| C-Cl | COc1n[c]ccn1 + [Cl] (chlorine atom) | 385.4 |
| C-H | [CH2]Oc1nccc(Cl)n1 + [H] (hydrogen atom) | 414.9 |
| C-H | COc1n[c]cc(Cl)n1 + [H] (hydrogen atom) | 448.9 |
| C-O | C[O] (methoxy radical) + Clc1ccn[c]n1 | 453.5 |
| C-H | COc1nc[c]c(Cl)n1 + [H] (hydrogen atom) | 490.6 |

**CC#CC=COCC(F)(F)F**

| bond | radicals formed | enthalpy of homolysis (kJ/mol) |
| --- | --- | --- |
| C-O | CC#CC=C[O] + [CH2]C(F)(F)F | 233.1 |
| C-H | [CH2]C#CC=COCC(F)(F)F + [H] (hydrogen atom) | 367.2 |
| C-C | [CH2]OC=CC#CC + F[C](F)F | 399.0 |
| C-H | CC#CC=CO[CH]C(F)(F)F + [H] (hydrogen atom) | 411.1 |
| C-H | CC#C[C]=COCC(F)(F)F + [H] (hydrogen atom) | 424.7 |
| C-O | [CH]=CC#CC + [O]CC(F)(F)F | 428.9 |
| C-H | CC#CC=[C]OCC(F)(F)F + [H] (hydrogen atom) | 467.9 |
| C-C | [CH3] (methyl radical) + [C]#CC=COCC(F)(F)F | 502.3 |
| C-F | CC#CC=COC[C](F)F + [F] (fluorine atom) | 532.6 |
| C-C | [C]#CC + [CH]=COCC(F)(F)F | 579.5 |

**CCOc1cc(NO)c([Si](C)(C)C)c2c[nH]nc12**

| bond | radicals formed | enthalpy of homolysis (kJ/mol) |
| --- | --- | --- |
| N-O | CCOc1cc([NH])c([Si](C)(C)C)c2c[nH]nc12 + [OH] (hydroxyl radical) | 181.9 |
| C-O | [CH2]C (ethyl radical) + C[Si](C)(C)c1c(NO)cc([O])c2n[nH]cc12 | 254.8 |
| O-H | CCOc1cc(N[O])c([Si](C)(C)C)c2c[nH]nc12 + [H] (hydrogen atom) | 292.9 |
| N-H | CCOc1cc([N]O)c([Si](C)(C)C)c2c[nH]nc12 + [H] (hydrogen atom) | 299.3 |
| C-N | CCOc1c[c]c([Si](C)(C)C)c2c[nH]nc12 + [NH]O | 337.7 |
| N-H | CCOc1cc(NO)c([Si](C)(C)C)c2c1=N[N]C=2 + [H] (hydrogen atom) | 370.2 |
| C-C | [CH3] (methyl radical) + [CH2]Oc1cc(NO)c([Si](C)(C)C)c2c[nH]nc12 | 377.2 |
| C-Si | CCOc1cc(NO)c([Si](C)C)c2c[nH]nc12 + [CH3] (methyl radical) | 381.1 |
| C-H | C[CH]Oc1cc(NO)c([Si](C)(C)C)c2c[nH]nc12 + [H] (hydrogen atom) | 404.6 |
| C-H | [CH2][Si](C)(C)c1c(NO)cc(OCC)c2n[nH]cc12 + [H] (hydrogen atom) | 419.8 |
| C-H | [CH2]COc1cc(NO)c([Si](C)(C)C)c2c[nH]nc12 + [H] (hydrogen atom) | 429.8 |
| C-O | CC[O] + C[Si](C)(C)c1c(NO)c[c]c2n[nH]cc12 | 430.4 |
| C-Si | CCOc1cc(NO)[c]c2c[nH]nc12 + C[Si](C)C | 441.5 |
| C-H | CCOc1[c]c(NO)c([Si](C)(C)C)c2c[nH]nc12 + [H] (hydrogen atom) | 475.7 |
| C-H | CCOc1cc(NO)c([Si](C)(C)C)c2[c][nH]nc12 + [H] (hydrogen atom) | 492.9 |